## Enthalpies of homolysis (computed, isolated molecules, 298.15 K, ±0.5 kcal/mol)

### C#CCN(C)C(=O)CCC

bond  radicals formed              enthalpy of homolysis (kcal/mol)
C-C   [C]#C + [CH2]N(C)C(=O)CCC    116.1
C-N   C#C[CH2] + CCCC(=O)[N]C      76.5
C-N   C#CC[N]C(=O)CCC + [CH3]      89.7
C-N   C#CC[N]C + CCC[C]=O          90.9
C-C   C#CCN(C)[C]=O + [CH2]CC      85.7
C-C   C#CCN(C)C([CH2])=O + [CH2]C  86.0
C-C   C#CCN(C)C(=O)C[CH2] + [CH3]  89.7
C-H   [C]#CCN(C)C(=O)CCC + [H]     132.9
C-H   C#C[CH]N(C)C(=O)CCC + [H]    81.1
C-H   C#CCN([CH2])C(=O)CCC + [H]   92.8
C-H   C#CCN(C)C(=O)[CH]CC + [H]    94.7
C-H   C#CCN(C)C(=O)C[CH]C + [H]    99.1
C-H   C#CCN(C)C(=O)CC[CH2] + [H]   101.4

### CC(N)F

bond  radicals formed   enthalpy of homolysis (kcal/mol)
C-C   [CH3] + N[CH]F    92.8
C-N   C[CH]F + [NH2]    95.4
C-F   C[CH]N + [F]      116.0
C-H   [CH2]C(N)F + [H]  103.5
C-H   C[C](N)F + [H]    98.4
N-H   CC([NH])F + [H]   104.3

### COCCC(C)C

bond  radicals formed       enthalpy of homolysis (kcal/mol)
C-O   [CH3] + CC(C)CC[O]    83.8
C-O   C[O] + [CH2]CC(C)C    85.9
C-C   [CH2]OC + [CH2]C(C)C  86.4
C-C   [CH2]COC + C[CH]C     88.2
C-C   C[CH]CCOC + [CH3]     88.3
C-H   [CH2]OCCC(C)C + [H]   96.1
C-H   CO[CH]CC(C)C + [H]    94.7
C-H   COC[CH]C(C)C + [H]    100.1
C-H   COCC[C](C)C + [H]     97.3
C-H   [CH2]C(C)CCOC + [H]   101.7

### CC(=O)NC1NC1c1ccc(F)cc1

bond  radicals formed                    enthalpy of homolysis (kcal/mol)
C-C   [CH3] + O=[C]NC1NC1c1ccc(F)cc1     89.3
C-N   C[C]=O + [NH]C1NC1c1ccc(F)cc1      88.7
C-N   CC([NH])=O + Fc1ccc(C2[CH]N2)cc1   103.0
C-C   CC(=O)NC1[CH]N1 + Fc1cc[c]cc1      109.7
C-F   CC(=O)NC1NC1c1cc[c]cc1 + [F]       125.2
C-H   [CH2]C(=O)NC1NC1c1ccc(F)cc1 + [H]  98.4
N-H   CC(=O)[N]C1NC1c1ccc(F)cc1 + [H]    99.4
C-H   CC(=O)N[C]1NC1c1ccc(F)cc1 + [H]    100.7
N-H   CC(=O)NC1[N]C1c1ccc(F)cc1 + [H]    97.1
C-H   CC(=O)NC1N[C]1c1ccc(F)cc1 + [H]    97.1
C-H   CC(=O)NC1NC1c1[c]cc(F)cc1 + [H]    112.5
C-H   CC(=O)NC1NC1c1c[c]c(F)cc1 + [H]    113.5

### COc1ccc(C(N)=O)nn1

bond  radicals formed               enthalpy of homolysis (kcal/mol)
C-O   [CH3] + NC(=O)c1ccc([O])nn1   77.6
C-O   C[O] + NC(=O)c1cc[c]nn1       106.4
C-C   COc1cc[c]nn1 + N[C]=O         102.3
C-N   COc1ccc([C]=O)nn1 + [NH2]     105.4
C-H   [CH2]Oc1ccc(C(N)=O)nn1 + [H]  99.4
C-H   COc1[c]cc(C(N)=O)nn1 + [H]    113.5
C-H   COc1c[c]c(C(N)=O)nn1 + [H]    114.7
N-H   COc1ccc(C([NH])=O)nn1 + [H]   116.5

### NC(=O)c1ccc(F)cc1CCO

bond  radicals formed                  enthalpy of homolysis (kcal/mol)
C-N   [NH2] + O=[C]c1ccc(F)cc1CCO      99.7
C-C   N[C]=O + OCCc1[c]ccc(F)c1        102.6
C-F   NC(=O)c1cc[c]cc1CCO + [F]        126.6
C-C   NC(=O)c1[c]cc(F)cc1 + [CH2]CO    103.7
C-C   [CH2]c1cc(F)ccc1C(N)=O + [CH2]O  78.6
C-O   [CH2]Cc1cc(F)ccc1C(N)=O + [OH]   97.9
N-H   [NH]C(=O)c1ccc(F)cc1CCO + [H]    113.7
C-H   NC(=O)c1[c]cc(F)cc1CCO + [H]     111.8
C-H   NC(=O)c1c[c]c(F)cc1CCO + [H]     115.8
C-H   NC(=O)c1ccc(F)[c]c1CCO + [H]     115.4
C-H   NC(=O)c1ccc(F)cc1[CH]CO + [H]    93.0
C-H   NC(=O)c1ccc(F)cc1C[CH]O + [H]    92.7
O-H   NC(=O)c1ccc(F)cc1CC[O] + [H]     106.8